Bond strengths, computed (isolated molecules, 298.15 K, ±2 kJ/mol)

**NCC1CCC(C(F)(F)F)C1**

| bond | radicals formed | bond dissociation enthalpy (kJ/mol) |
| --- | --- | --- |
| C-F | NCC1CCC([C](F)F)C1 + fluorine atom, [F] | 536.1 |
| N-H | [NH]CC1CCC(C(F)(F)F)C1 + hydrogen atom, [H] | 416.7 |
| C-C | NCC1C[CH]CC1 + F[C](F)F | 414.5 |
| C-H | NCC1[CH]C(C(F)(F)F)CC1 + hydrogen atom, [H] | 409.7 |
| C-H | NCC1CC[C](C(F)(F)F)C1 + hydrogen atom, [H] | 409.2 |
| C-H | NCC1C[CH]C(C(F)(F)F)C1 + hydrogen atom, [H] | 408.4 |
| C-H | NCC1[CH]CC(C(F)(F)F)C1 + hydrogen atom, [H] | 407.8 |
| C-H | NC[C]1CCC(C(F)(F)F)C1 + hydrogen atom, [H] | 402.2 |
| C-H | N[CH]C1CCC(C(F)(F)F)C1 + hydrogen atom, [H] | 385.2 |
| C-N | amino radical, [NH2] + [CH2]C1CCC(C(F)(F)F)C1 | 358.2 |
| C-C | [CH2]N + FC(F)(F)C1C[CH]CC1 | 333.4 |

**CP(C)CC(=N)[SiH3]**

| bond | radicals formed | bond dissociation enthalpy (kJ/mol) |
| --- | --- | --- |
| C-H | [CH2]P(C)CC(=N)[SiH3] + hydrogen atom, [H] | 410.6 |
| Si-H | CP(C)CC(=N)[SiH2] + hydrogen atom, [H] | 373.3 |
| C-H | CP(C)[CH]C(=N)[SiH3] + hydrogen atom, [H] | 364.0 |
| N-H | CP(C)CC(=[N])[SiH3] + hydrogen atom, [H] | 354.5 |
| C-Si | CP(C)C[C]=N + [SiH3] | 327.9 |
| C-C | [CH2]P(C)C + N=[C][SiH3] | 322.6 |
| C-P | methyl radical, [CH3] + C[P]CC(=N)[SiH3] | 309.6 |
| C-P | C[P]C + [CH2]C(=N)[SiH3] | 268.3 |

**N#CC1C=CNC=C1**

| bond | radicals formed | bond dissociation enthalpy (kJ/mol) |
| --- | --- | --- |
| C-H | N#CC1[C]=CNC=C1 + hydrogen atom, [H] | 480.0 |
| C-H | N#CC1C=[C]NC=C1 + hydrogen atom, [H] | 469.2 |
| C-C | [C]#N + [CH]1C=CNC=C1 | 379.6 |
| N-H | N#CC1C=C[N]C=C1 + hydrogen atom, [H] | 353.1 |
| C-H | N#C[C]1C=CNC=C1 + hydrogen atom, [H] | 265.8 |

**C=Cc1ccc(C(C)=O)nn1**

| bond | radicals formed | bond dissociation enthalpy (kJ/mol) |
| --- | --- | --- |
| C-C | vinyl radical, [CH]=C + CC(=O)c1cc[c]nn1 | 478.3 |
| C-H | C=Cc1c[c]c(C(C)=O)nn1 + hydrogen atom, [H] | 475.4 |
| C-H | [CH]=Cc1ccc(C(C)=O)nn1 + hydrogen atom, [H] | 463.7 |
| C-H | C=Cc1[c]cc(C(C)=O)nn1 + hydrogen atom, [H] | 462.3 |
| C-H | C=[C]c1ccc(C(C)=O)nn1 + hydrogen atom, [H] | 441.7 |
| C-C | C=Cc1cc[c]nn1 + acetyl radical, C[C]=O | 400.7 |
| C-H | [CH2]C(=O)c1ccc(C=C)nn1 + hydrogen atom, [H] | 399.8 |
| C-C | C=Cc1ccc([C]=O)nn1 + methyl radical, [CH3] | 374.8 |

**OCCC=CCCc1ccccc1**

| bond | radicals formed | bond dissociation enthalpy (kJ/mol) |
| --- | --- | --- |
| C-H | OCCC=CCCc1cc[c]cc1 + hydrogen atom, [H] | 472.9 |
| C-H | OCCC=CCCc1c[c]ccc1 + hydrogen atom, [H] | 470.7 |
| C-H | OCCC=CCCc1[c]cccc1 + hydrogen atom, [H] | 463.8 |
| C-H | OCCC=[C]CCc1ccccc1 + hydrogen atom, [H] | 449.5 |
| C-H | OCC[C]=CCCc1ccccc1 + hydrogen atom, [H] | 446.3 |
| O-H | [O]CCC=CCCc1ccccc1 + hydrogen atom, [H] | 440.9 |
| C-C | [CH2]CC=CCCO + phenyl radical, [c]1ccccc1 | 432.9 |
| C-C | [CH2]CO + [CH]=CCCc1ccccc1 | 429.9 |
| C-C | [CH]=CCCO + [CH2]Cc1ccccc1 | 427.4 |
| C-O | hydroxyl radical, [OH] + [CH2]CC=CCCc1ccccc1 | 399.3 |
| C-H | O[CH]CC=CCCc1ccccc1 + hydrogen atom, [H] | 395.1 |
| C-H | OCCC=CC[CH]c1ccccc1 + hydrogen atom, [H] | 370.1 |
| C-H | OC[CH]C=CCCc1ccccc1 + hydrogen atom, [H] | 363.6 |
| C-H | OCCC=C[CH]Cc1ccccc1 + hydrogen atom, [H] | 358.1 |
| C-C | [CH2]O + [CH2]C=CCCc1ccccc1 | 307.8 |
| C-C | [CH2]C=CCCO + benzyl radical, [CH2]c1ccccc1 | 266.6 |

**C1=C(c2ccco2)CC1c1ccncc1**

| bond | radicals formed | bond dissociation enthalpy (kJ/mol) |
| --- | --- | --- |
| C-C | [C]1=CC(c2ccncc2)C1 + [c]1ccco1 | 543.1 |
| C-H | [c]1ccoc1C1=CC(c2ccncc2)C1 + hydrogen atom, [H] | 502.7 |
| C-H | [c]1coc(C2=CC(c3ccncc3)C2)c1 + hydrogen atom, [H] | 502.6 |
| C-H | [c]1ccc(C2=CC(c3ccncc3)C2)o1 + hydrogen atom, [H] | 501.1 |
| C-H | [C]1=C(c2ccco2)CC1c1ccncc1 + hydrogen atom, [H] | 473.5 |
| C-H | [c]1cnccc1C1C=C(c2ccco2)C1 + hydrogen atom, [H] | 473.3 |
| C-H | [c]1cc(C2C=C(c3ccco3)C2)ccn1 + hydrogen atom, [H] | 447.9 |
| C-H | [CH]1C(c2ccco2)=CC1c1ccncc1 + hydrogen atom, [H] | 387.7 |
| C-C | [CH]1C=C(c2ccco2)C1 + [c]1ccncc1 | 371.7 |
| C-H | C1=C(c2ccco2)C[C]1c1ccncc1 + hydrogen atom, [H] | 322.1 |

**C=NOC(=O)CC(F)(F)F**

| bond | radicals formed | bond dissociation enthalpy (kJ/mol) |
| --- | --- | --- |
| C-F | C=NOC(=O)C[C](F)F + fluorine atom, [F] | 529.4 |
| C-H | [CH]=NOC(=O)CC(F)(F)F + hydrogen atom, [H] | 441.2 |
| C-H | C=NOC(=O)[CH]C(F)(F)F + hydrogen atom, [H] | 419.8 |
| C-C | [CH2]C(=O)ON=C + F[C](F)F | 389.9 |
| C-C | C=NO[C]=O + [CH2]C(F)(F)F | 376.3 |
| C-O | C=N[O] + O=[C]CC(F)(F)F | 300.0 |
| N-O | C=[N] + [O]C(=O)CC(F)(F)F | 214.5 |

**COc1nc(C(=O)O)co1**

| bond | radicals formed | bond dissociation enthalpy (kJ/mol) |
| --- | --- | --- |
| C-H | COc1nc(C(=O)O)[c]o1 + hydrogen atom, [H] | 515.9 |
| C-O | methoxy radical, C[O] + O=C(O)c1co[c]n1 | 478.4 |
| C-C | COc1n[c]co1 + O=[C]O | 467.8 |
| O-H | COc1nc(C([O])=O)co1 + hydrogen atom, [H] | 463.2 |
| C-O | COc1nc([C]=O)co1 + hydroxyl radical, [OH] | 457.8 |
| C-H | [CH2]Oc1nc(C(=O)O)co1 + hydrogen atom, [H] | 421.3 |
| C-O | methyl radical, [CH3] + [O]c1nc(C(=O)O)co1 | 246.8 |